Reaction energies (computed, isolated molecules, 298.15 K, ±1.5 to 3 kJ/mol):

| reaction | type | reaction enthalpy (kJ/mol) | Gibbs energy of reaction (kJ/mol) |
| --- | --- | --- | --- |
| CC#CC(=O)CC=O + ClCl (chlorine) = CC#CC(=O)C(Cl)C=O + Cl (hydrogen chloride) | chlorination of a saturated carbon | -103.6 | -100.1 |
| CC#CC(=O)CC=O + C (methane) = CC#CC + O=CCC=O | exchange of groups with methane | 27.5 | 23.1 |
| CC#CC(=O)CC=O + O (water) = CC#CC(O)(O)CC=O | hydration of the carbonyl group | -24.0 | 27.8 |
| CC#CC(=O)CC=O + [H][H] (hydrogen) = CC#CC(=O)CCO | hydrogenation of the C=O bond | -89.6 | -49.5 |
| CC#CC(=O)CC=O + CN (methylamine) = CC#CC(CC=O)=NC + O (water) | imine formation with methylamine | -25.5 | -19.7 |
| CC#CC(=O)CC=O + O (water) = CC#CC(=O)CC(O)O | hydration of the carbonyl group | -43.4 | 8.6 |
| CC#CC(=O)CC=O + [H][H] (hydrogen) = CC#CC(O)CC=O | hydrogenation of the C=O bond | -71.4 | -30.9 |
| CC#CC(=O)CC=O + C#N (hydrogen cyanide) = CC#CC(O)(C#N)CC=O | addition of hydrogen cyanide to the carbonyl group | -37.5 | 13.5 |
| ClCSCCl + OO (hydrogen peroxide) = O=S(CCl)CCl + O (water) | oxidation of the sulfur atom with hydrogen peroxide | -197.8 | -193.5 |
| ClCSCCl + O (water) = OCSCCl + Cl (hydrogen chloride) | exchange of chlorine for hydroxyl | 14.1 | 14.2 |
| ClCSCCl + ClCl (chlorine) = ClCSC(Cl)Cl + Cl (hydrogen chloride) | chlorination of a saturated carbon | -98.7 | -97.8 |
| CC#CS + [H][H] (hydrogen) = CC=CS | hydrogenation of the C#C bond to C=C | -170.5 | -129.5 |
| CC#CS + C (methane) = C#CS (mercaptoacetylene) + CC (ethane) | exchange of groups with methane | 30.7 | 33.1 |
| CNC(=O)CNC(C)=O + O (water) = CC(=O)O (acetic acid) + CNC(=O)CN | hydrolysis of the C(=O)-N bond | 23.9 | 17.1 |
| CNC(=O)CNC(C)=O + C (methane) = CCNC(C)=O + CNC=O | exchange of groups with methane | 42.4 | 30.3 |
| CNC(=O)CNC(C)=O + ClCl (chlorine) = CNC(=O)C(Cl)NC(C)=O + Cl (hydrogen chloride) | chlorination of a saturated carbon | -108.4 | -104.7 |
| CNC(=O)CNC(C)=O + O (water) = CC(=O)NCC(=O)O + CN (methylamine) | hydrolysis of the C(=O)-N bond | 34.6 | 29.8 |
| CNC(=O)CNC(C)=O + ClCl (chlorine) = CC(=O)NCC(=O)NCCl + Cl (hydrogen chloride) | chlorination of a saturated carbon | -127.1 | -121.0 |
| O=C(C=CCO)C1CC1 + ClCl (chlorine) = O=C(C=CCO)C1(Cl)CC1 + Cl (hydrogen chloride) | chlorination of a saturated carbon | -113.0 | -108.9 |
| O=C(C=CCO)C1CC1 + C (methane) = CC1CC1 (methylcyclopropane) + O=CC=CCO | exchange of groups with methane | 46.1 | 38.0 |
| O=C(C=CCO)C1CC1 + Br (hydrogen bromide) = O=C(C(Br)CCO)C1CC1 | addition of hydrogen bromide to the C=C bond | -66.8 | -18.8 |
| O=C(C=CCO)C1CC1 = O=CC=CC(=O)C1CC1 + [H][H] (hydrogen) | loss of hydrogen from the alcohol | 68.3 | 32.0 |
| O=C(C=CCO)C1CC1 + C=CC=C (1,3-butadiene) = O=C(C1CC1)C1CC=CCC1CO | Diels-Alder reaction with 1,3-butadiene | -164.4 | -99.0 |
| O=C(C=CCO)C1CC1 + BrBr (bromine) = O=C(C1CC1)C(Br)C(Br)CO | addition of bromine to the C=C bond | -112.5 | -62.1 |
| O=C(C=CCO)C1CC1 + CO (methanol) = COC(O)(C=CCO)C1CC1 | addition of methanol to the carbonyl group | -19.5 | 35.2 |
| O=C(C=CCO)C1CC1 + Br (hydrogen bromide) = O=C(CC(Br)CO)C1CC1 | addition of hydrogen bromide to the C=C bond | -76.8 | -26.6 |
| CSC(C)CCC=O + CO (methanol) = COC(O)CCC(C)SC | addition of methanol to the carbonyl group | -45.5 | 5.3 |
| CSC(C)CCC=O + OO (hydrogen peroxide) = CSC(C)CCC(=O)O + O (water) | oxidation of the C(=O)-H group with hydrogen peroxide | -370.4 | -368.3 |
| CSC(C)CCC=O + ClCl (chlorine) = CSC(C)C(Cl)CC=O + Cl (hydrogen chloride) | chlorination of a saturated carbon | -119.8 | -117.1 |
| CSC(C)CCC=O + C#N (hydrogen cyanide) = CSC(C)CCC(O)C#N | addition of hydrogen cyanide to the carbonyl group | -52.6 | -9.6 |
| CSC(C)CCC=O + CN (methylamine) = CN=CCCC(C)SC + O (water) | imine formation with methylamine | -13.3 | -12.5 |
| CSC(C)CCC=O + OO (hydrogen peroxide) = CC(CCC=O)S(C)=O + O (water) | oxidation of the sulfur atom with hydrogen peroxide | -216.3 | -208.7 |
| CSC(C)CCC=O + NO (hydroxylamine) = CSC(C)CCC=NO + O (water) | oxime formation | -48.0 | -43.9 |
| CSC(C)CCC=O + ClCl (chlorine) = CSC(C)(Cl)CCC=O + Cl (hydrogen chloride) | chlorination of a saturated carbon | -129.7 | -129.2 |